## Computed isomers (isolated molecules, 298.15 K, ±0.9 kJ/mol)

### C12H18BrN5S

isomer: relative enthalpy (kJ/mol)
CN[C@@H]1CN[C@@]2(Br)S[C@H](/C=C\c3ncn[nH]3)CC[C@H]12: 25.0
CN[C@@H]1CN[C@@]2(Br)S[C@@H](/C=C/c3ncn[nH]3)CC[C@H]12: 7.8
CN[C@@H]1CN[C@@]2(Br)S[C@@H](/C=C\c3ncn[nH]3)CC[C@@H]12: 6.1
CN[C@@H]1CN[C@@]2(Br)S[C@@H](/C=C\c3ncn[nH]3)CC[C@H]12: 0.0

### C10H10OS

O/C=C/C=C\C=C/c1cccs1: 17.1
O/C=C/C=C/C=C\c1cccs1: 11.6
O/C=C/C=C\C=C\c1cccs1: 4.6
O/C=C/C=C/C=C/c1cccs1: 0.0

### C9H10N2O

C[C@@H]1NC(=O)[C@@H]1c1ccncc1: 0.3
C[C@@H]1NC(=O)[C@H]1c1ccncc1: 0.0